Enthalpies of isomers of C16H22ClN3OS (calculated, isolated molecules, 298.15 K, ±0.014 eV)

{"isomer": "CN(C)[C@H](C(=O)c1ccccn1)[C@H]1NC[C@@H]2C[C@H](Cl)CS[C@H]21", "delta_h_relative_to_the_lowest_isomer_listed_ev": 0.000}
{"isomer": "CN(C)[C@H](C(=O)c1ccccn1)[C@@H]1NC[C@H]2C[C@H](Cl)CS[C@H]21", "delta_h_relative_to_the_lowest_isomer_listed_ev": 0.013}
{"isomer": "CN(C)[C@H](C(=O)c1ccccn1)[C@H]1NC[C@H]2C[C@H](Cl)CS[C@@H]21", "delta_h_relative_to_the_lowest_isomer_listed_ev": 0.085}
{"isomer": "CN(C)[C@H](C(=O)c1ccccn1)[C@H]1NC[C@@H]2C[C@H](Cl)CS[C@@H]21", "delta_h_relative_to_the_lowest_isomer_listed_ev": 0.212}